**Reaction enthalpies from bond strengths, calculated (isolated molecules, 298.15 K, bond dissociation enthalpies in kJ/mol, ±1.9 kJ/mol)**

C#CCC(O)CSC + [H][H] → C#CCCCSC + O; broken C-O in C#CCC(O)CSC 407.5, H-H in [H][H] 435.4; formed C-H in C#CCCCSC 413.7, O-H in O 496.4; ΔH 842.9 - 910.1 = -67.2 kJ/mol